Calculated bond lengths and angles of NC[C@@]1(/C=N/O)CC[C@](CCO)(N(CF)c2cccnc2)SC1 (gas phase, atoms numbered as in the SMILES, hydrogens last)

bond: length (Å)
N1-C2: 1.461
C2-C3: 1.543
C3-C4: 1.508
C4=N5: 1.271
N5-O6: 1.402
C3-C7: 1.540
C7-C8: 1.527
C8-C9: 1.530
C9-C10: 1.541
C10-C11: 1.527
C11-O12: 1.417
C9-N13: 1.478
N13-C14: 1.407
C14-F15: 1.410
N13-C16: 1.414
C16:C17: 1.394
C17:C18: 1.388
C18:C19: 1.389
C19:N20: 1.335
N20:C21: 1.333
C9-S22: 1.836
S22-C23: 1.805
C23-C3: 1.528
C21:C16: 1.401

angle: value (degrees)
N1-C2-C3: 115.3
C2-C3-C4: 104.2
C2-C3-C7: 113.5
C2-C3-C23: 113.3
C4-C3-C7: 106.0
C4-C3-C23: 108.8
C7-C3-C23: 110.5
C3-C4-N5: 121.6
C4-N5-O6: 110.6
C3-C7-C8: 116.6
C7-C8-C9: 116.1
C8-C9-C10: 110.6
C8-C9-N13: 111.9
C8-C9-S22: 108.2